**Isomers, calculated (gas phase, 298.15 K)**

C13H17BrCl2O2S2 (±1.3 kJ/mol)

isomer: ΔH relative to the lowest isomer listed (kJ/mol)
- CS[C@]1(Cl)CS[C@]2(Br)O[C@@H](Cl)[C@H](C=O)C[C@@]23CCC[C@H]31: 0.0
- CS[C@]1(Cl)CS[C@]2(Br)O[C@@H](Cl)[C@H](C=O)C[C@]23CCC[C@@H]31: 11.9
- CS[C@]1(Cl)CS[C@@]2(Br)O[C@H](Cl)[C@H](C=O)C[C@@]23CCC[C@H]31: 13.9
- CS[C@]1(Cl)CS[C@@]2(Br)O[C@H](Cl)[C@H](C=O)C[C@]23CCC[C@H]31: 19.4

C4H9N3O2 (±0.8 kJ/mol)

- NCC/N=C/C[N+](=O)[O-]: 0.0
- NCC/N=C\C[N+](=O)[O-]: 10.5

C11H12F3N5O5 (±1.4 kJ/mol)

- C[C@H](CO)/C(=N/O)[C@@]1([N+](=O)[O-])COc2c(N)nc(C(F)(F)F)nc21: 0.0
- C[C@H](CO)/C(=N/O)[C@]1([N+](=O)[O-])COc2c(N)nc(C(F)(F)F)nc21: 1.2
- C[C@H](CO)/C(=N\O)[C@]1([N+](=O)[O-])COc2c(N)nc(C(F)(F)F)nc21: 9.0
- C[C@H](CO)/C(=N\O)[C@@]1([N+](=O)[O-])COc2c(N)nc(C(F)(F)F)nc21: 11.4

C5H10BCl (±1.4 kJ/mol)

- C=CCBCCCl: 0.0
- C=CCCBCCl: 5.0
- ClCBCC1CC1: 31.0

C6H9ClO3S (±0.9 kJ/mol)

- C[S@](=O)COC(=O)/C=C/CCl: 0.0
- C[S@](=O)COC(=O)/C=C\CCl: 4.4

C7H14N2O (±1.9 kJ/mol)

- C=C(C)[C@H](N)C(=O)NCC: 0.0
- CCNC(=O)NC1CCC1: 7.5
- CC(C)[C@H]1CC(=O)N(N)C1: 19.4
- CC[C@H]1CCN(N)C(=O)C1: 22.5
- OC[C@H]1C[C@H]2CCN[C@H]2N1: 30.3
- NC[C@H]1CNCC[C@@H]1C=O: 47.7
- CN(CN)C(=O)CC1CC1: 75.1
- C=C(N)CO/C=C/N(C)C: 191.8

C18H22N4O (±1.4 kJ/mol)

- O=C(N[C@H]1CCN[C@H]2CCC[C@H]2C1)c1ncnc2ccccc12: 0.0
- O=C(N[C@H]1CCN[C@@H]2CCC[C@@H]2C1)c1ncnc2ccccc12: 5.1
- O=C(N[C@H]1CCN[C@@H]2CCC[C@H]2C1)c1ncnc2ccccc12: 9.1
- O=C(N[C@H]1CCN[C@H]2CCC[C@@H]2C1)c1ncnc2ccccc12: 11.0

C9H14F2N2O2 (±1 kJ/mol)

- NC(=O)[C@]12NCC[C@H]1CCO[C@H]2C(F)F: 0.0
- NC(=O)[C@]12NCC[C@H]1CCO[C@@H]2C(F)F: 4.8
- NC(=O)[C@]12NCC[C@@H]1CCO[C@@H]2C(F)F: 25.0
- NC(=O)[C@]12NCC[C@@H]1CCO[C@H]2C(F)F: 31.9